Calculated heats of reaction (isolated molecules, 298.15 K, ±3 kJ/mol):

| reaction | type | ΔH (kJ/mol) |
| --- | --- | --- |
| Nc1ncc(Cl)cn1 + O[N+](=O)[O-] (nitric acid) → Nc1ncc(Cl)c([N+](=O)[O-])n1 + O (water) | nitration of the aromatic ring with nitric acid | -96 |
| CC(=O)C(C)(C)CN + C (methane) → CC(=O)C(C)(C)C + CN (methylamine) | exchange of groups with methane | 25 |
| N#CCC=NCO + ClCl (chlorine) → N#CCC=NC(O)Cl + Cl (hydrogen chloride) | chlorination of a saturated carbon | -134 |
| c1cnc2c(c1)CCS2 + ClCl (chlorine) → ClC1CSc2ncccc21 + Cl (hydrogen chloride) | chlorination of a saturated carbon | -122 |
| CC(C)C(C)CCl + ClCl (chlorine) → CC(CCl)C(C)CCl + Cl (hydrogen chloride) | chlorination of a saturated carbon | -117 |
| CCc1ccnc(C)n1 + ClCl (chlorine) → Cc1nccc(C(C)Cl)n1 + Cl (hydrogen chloride) | chlorination of a saturated carbon | -123 |
| c1nc2c(s1)CCCS2 + O[N+](=O)[O-] (nitric acid) → O=[N+]([O-])c1nc2c(s1)CCCS2 + O (water) | nitration of the aromatic ring with nitric acid | -100 |
| COCC(O)CO → COCC(=O)CO + [H][H] (hydrogen) | loss of hydrogen from the alcohol | 72 |
| CSc1ccncc1N + O[N+](=O)[O-] (nitric acid) → CSc1cc([N+](=O)[O-])ncc1N + O (water) | nitration of the aromatic ring with nitric acid | -125 |
| NCCP + ClCl (chlorine) → NCC(P)Cl + Cl (hydrogen chloride) | chlorination of a saturated carbon | -122 |
| C=CCCOOC + O (water) → COOCCCCO | addition of water to the C=C bond | -42 |
| ON=CC1CCSCS1 + OO (hydrogen peroxide) → O=S1CSCCC1C=NO + O (water) | oxidation of the sulfur atom with hydrogen peroxide | -219 |